**Calculated conformers (gas phase, atoms numbered as in the SMILES, hydrogens last, machine-learned potential, ±0.4 kJ/mol)**

**O=Cc1cnc([N+](=O)[O-])cn1**

conformer,shape,ΔE (kJ/mol)
1,O1-C2-C3-C4 0°; N5-C6-N7-O8 0°,0.0
2,O1-C2-C3-C4 -179°; N5-C6-N7-O8 -1°,16.4

**CC(=O)c1ccc(Cc2ccccc2)[nH]1**

conformer,shape,ΔE (kJ/mol)
1,C1-C2-C4-C5 0°; C6-C7-C8-C9 137°; C7-C8-C9-C10 -69°,0.0
2,C1-C2-C4-C5 -1°; C6-C7-C8-C9 -2°; C7-C8-C9-C10 -88°,2.2
3,C1-C2-C4-C5 1°; C6-C7-C8-C9 10°; C7-C8-C9-C10 84°,2.3
4,C1-C2-C4-C5 2°; C6-C7-C8-C9 16°; C7-C8-C9-C10 -106°,3.8
5,C1-C2-C4-C5 2°; C6-C7-C8-C9 -90°; C7-C8-C9-C10 -75°,5.3

**CC(=O)c1cscc1C=O**

conformer,shape,ΔE (kJ/mol)
1,C1-C2-C4-C5 0°; C7-C8-C9-O10 -1°,0.0
2,C1-C2-C4-C5 -145°; C7-C8-C9-O10 -166°,8.7
3,C1-C2-C4-C5 -163°; C7-C8-C9-O10 11°,12.4
4,C1-C2-C4-C5 -54°; C7-C8-C9-O10 156°,17.4

**Nc1ccc(/C=C\C(=O)OC[C@H]2CO2)cc1**

conformer,shape,ΔE (kJ/mol)
1,H17-N1-C2-C3 159°; C4-C5-C6-C7 178°; C6-C7-C8-O9 1°; C7-C8-O10-C11 179°; C8-O10-C11-C12 -86°,0.0
2,H17-N1-C2-C3 -156°; C4-C5-C6-C7 -139°; C6-C7-C8-O9 -142°; C7-C8-O10-C11 -176°; C8-O10-C11-C12 173°,2.9
3,H17-N1-C2-C3 158°; C4-C5-C6-C7 -149°; C6-C7-C8-O9 -161°; C7-C8-O10-C11 -177°; C8-O10-C11-C12 165°,3.0
4,H17-N1-C2-C3 -27°; C4-C5-C6-C7 27°; C6-C7-C8-O9 34°; C7-C8-O10-C11 172°; C8-O10-C11-C12 -90°,3.7